# Reaction enthalpies from bond strengths (calculated, isolated molecules, 298.15 K, bond dissociation enthalpies in kJ/mol, machine-learned potential, ±1.9 kJ/mol)

COC(C)CCC(N)=O + Cl → CCl + COCCCC(N)=O
Broken: C-C in COC(C)CCC(N)=O 363, Cl-H in Cl 431
Formed: C-Cl in CCl 350, C-H in COCCCC(N)=O 400
ΔH = 794 - 750 = 44 kJ/mol

N=CC=C[SiH3] + S → [SiH3]C=CC=NS + [H][H]
Broken: N-H in N=CC=C[SiH3] 382, S-H in S 380
Formed: N-S in [SiH3]C=CC=NS 246, H-H in [H][H] 435
ΔH = 762 - 681 = 81 kJ/mol